Calculated binding of pairs of molecules (gas phase, best geometry found, against the relaxed molecules far apart, machine-learned potential, ±0.4 kJ/mol):

pair: binding energy (kJ/mol)
- C[C@@H](N)N(C)C with ethylene (C=C): 7
- NC[P@@H]S with bromomethane (CBr): 13
- C#CCBr with hydrogen cyanide (C#N): 14
- CCCC(=O)S with fluoromethane (CF): 15
- trimethylamine (CN(C)C) with methanethiol (CS): 15
- CN(C)CP with pyridine (c1ccncc1): 15
- tetrahydrofuran (C1CCOC1) with tetrahydrofuran (C1CCOC1): 19
- C#C/C=C/N with chlorobenzene (Clc1ccccc1): 21
- [SiH3]OCS with methanol (CO): 26
- C=CC[C@@H]1CN1 with hydrogen cyanide (C#N): 29
- hydrosulfide ([SH-]) with dimethyl sulfide (CSC): 41
- C/C(S)=N/O with c1cnc[nH]1: 48